Geometry, computed (gas phase, Å, at the energy minimum):

CC(=O)COC(=O)[C@H](O)c1ccccc1, C11H12O4

Rotational constants (GHz): 0.830, 0.475, 0.364

27
CC(=O)COC(=O)[C@H](O)c1ccccc1 C11H12O4
H -2.63 -1.98 -1.40
H -0.32 0.29 -2.01
H 3.86 1.52 0.54
H 2.09 3.15 -0.06
O -2.62 0.20 -0.47
H -1.46 -3.24 -0.92
O -1.27 -1.50 0.10
C 1.15 -0.18 1.65
C 0.50 1.93 0.69
H 0.87 -0.56 -3.02
H 3.25 -0.61 1.65
H -2.70 1.60 1.02
C 1.83 2.22 0.42
C -0.70 -1.79 -2.29
H -1.39 -0.31 2.36
C -1.82 -0.31 0.27
C 2.82 1.30 0.75
C -1.59 -2.18 -1.12
H 0.87 -0.75 -1.25
C 0.15 0.73 1.30
H 0.88 -1.11 2.12
H -0.28 2.65 0.45
O -2.10 1.52 1.77
C 2.48 0.10 1.37
C 0.25 -0.64 -2.14
O -0.80 -2.44 -3.31
C -1.31 0.39 1.52

CC(=O)N[C@H](O)C(=O)OCC#N, C6H8N2O4

Rotational constants (GHz): 2.329, 0.424, 0.389

20
CC(=O)N[C@H](O)C(=O)OCC#N C6H8N2O4
H -0.34 -4.31 0.03
C -0.44 -3.42 -0.60
H 0.34 1.17 -1.00
N 0.20 1.21 -0.01
C 0.38 2.35 0.71
C 0.60 3.61 -0.08
C 0.04 -0.03 0.71
H -0.09 4.37 0.29
H 0.36 -3.39 -1.34
O 0.01 -1.00 -1.50
H 1.18 0.38 2.17
N -2.76 -3.48 -1.81
O 1.14 -0.34 1.52
O -0.34 -2.31 0.29
H 1.61 3.96 0.10
H 0.45 3.47 -1.15
O 0.37 2.33 1.93
H -0.87 0.02 1.31
C -1.74 -3.45 -1.28
C -0.09 -1.14 -0.31

CC(=O)N[C@H](O)C(=O)OCC(C)C, C8H15NO4

Rotational constants (GHz): 1.884, 0.361, 0.340

28
CC(=O)N[C@H](O)C(=O)OCC(C)C C8H15NO4
H -3.27 -0.73 1.76
H -1.69 -0.79 0.98
H -0.62 0.32 3.05
C 2.71 -1.93 -3.51
H -1.78 2.22 -0.02
H 2.65 -3.02 -3.47
C -2.20 1.14 1.82
C 0.10 0.73 -0.49
N 1.56 -0.58 -1.85
H -2.21 0.31 3.82
C -1.31 2.00 0.94
C 2.61 -1.39 -2.11
O -0.06 1.31 0.69
H 2.07 -1.60 0.40
O 3.43 -1.67 -1.24
H -3.10 1.73 1.98
H 2.23 0.55 -0.25
H 0.79 -0.46 -2.50
C 1.38 -0.09 -0.51
C -1.54 0.88 3.18
H 3.69 -1.67 -3.92
C -2.58 -0.17 1.14
H -1.30 1.82 3.68
H -3.04 0.01 0.17
H -1.03 2.92 1.44
O 1.23 -1.11 0.43
H 1.93 -1.55 -4.17
O -0.66 0.82 -1.43